**Conformers of CP(C)[N@@]1C[C@H]1C(F)F (calculated, gas phase, atoms numbered as in the SMILES, hydrogens last, machine-learned potential, ±0.4 kJ/mol)**

conformer: shape | relative energy (kJ/mol)
1: C1-P2-N4-C5 -166°; C5-C6-C7-F8 -95° | 0.0
2: C1-P2-N4-C5 95°; C5-C6-C7-F8 139° | 12.1
3: C1-P2-N4-C5 -63°; C5-C6-C7-F8 -96° | 12.4
4: C1-P2-N4-C5 -69°; C5-C6-C7-F8 140° | 19.9